Computed conformers (gas phase, atoms numbered as in the SMILES, hydrogens last, from a machine-learned potential, ±0.1 kcal/mol)

C#C[C@@H]1CCC[C@@]2(CC[C@@H]3N[C@@H](C#N)[C@@H]4CCC[C@@H]4N3)OCC[C@H]12

conformer: shape | ΔE (kcal/mol)
- 1: C6-C7-C8-C9 63°; C7-C8-C9-C10 160°; C8-C9-C10-N11 -65°; C2 on C3 axial; C8 on C7 axial; O21 on C7 equatorial; C23 on C24 equatorial; C9 on C10 equatorial; C13 on C12 axial; C16 on C15 axial; C18 on C19 equatorial | 0.00
- 2: C6-C7-C8-C9 70°; C7-C8-C9-C10 177°; C8-C9-C10-N11 63°; C2 on C3 axial; C8 on C7 axial; O21 on C7 equatorial; C23 on C24 equatorial; C9 on C10 equatorial; C13 on C12 axial; C16 on C15 axial; C18 on C19 equatorial | 0.62
- 3: C6-C7-C8-C9 67°; C7-C8-C9-C10 173°; C8-C9-C10-N11 -172°; C2 on C3 axial; C8 on C7 axial; O21 on C7 equatorial; C23 on C24 equatorial; C9 on C10 equatorial; C13 on C12 axial; C16 on C15 axial; C18 on C19 equatorial | 0.77
- 4: C6-C7-C8-C9 66°; C7-C8-C9-C10 175°; C8-C9-C10-N11 54° | 2.16
- 5: C6-C7-C8-C9 110°; C7-C8-C9-C10 -80°; C8-C9-C10-N11 -179°; C2 on C3 axial; C8 on C7 axial; O21 on C7 equatorial; C23 on C24 equatorial; C9 on C10 equatorial; C13 on C12 axial; C16 on C15 axial; C18 on C19 equatorial; hydrogen bond N20-H···O21 2.21 Å | 2.93

C#C[C@@H]1CCC[C@@]2(CC[C@H]3N[C@H](C#N)[C@@H]4CCC[C@H]4N3)OCC[C@@H]12

- 1: C6-C7-C8-C9 -177°; C7-C8-C9-C10 -176°; C8-C9-C10-N11 66°; C2 on C3 axial; C8 on C7 axial; O21 on C7 equatorial; C23 on C24 axial; C9 on C10 equatorial; C13 on C12 axial; C16 on C15 equatorial; C18 on C19 equatorial | 0.00
- 2: C6-C7-C8-C9 -176°; C7-C8-C9-C10 -167°; C8-C9-C10-N11 177°; C2 on C3 axial; C8 on C7 axial; O21 on C7 equatorial; C23 on C24 axial; C9 on C10 equatorial; C13 on C12 axial; C16 on C15 equatorial; C18 on C19 equatorial | 0.09
- 3: C6-C7-C8-C9 47°; C7-C8-C9-C10 71°; C8-C9-C10-N11 159°; C2 on C3 axial; C8 on C7 axial; O21 on C7 equatorial; C23 on C24 axial; C9 on C10 equatorial; C13 on C12 axial; C16 on C15 equatorial; C18 on C19 equatorial; hydrogen bond N20-H···O21 1.98 Å | 0.39
- 4: C6-C7-C8-C9 50°; C7-C8-C9-C10 58°; C8-C9-C10-N11 56° | 0.43
- 5: C6-C7-C8-C9 143°; C7-C8-C9-C10 59°; C8-C9-C10-N11 58°; C2 on C3 axial; C8 on C7 axial; O21 on C7 equatorial; C23 on C24 axial; C9 on C10 equatorial; C13 on C12 axial; C16 on C15 equatorial; C18 on C19 equatorial | 0.81

C1CC(/N=N/[C@@H]2CC[C@@H]3CCOC[C@H]32)CCN1

- 1: C2-C3-N4-N5 -115°; N4-N5-C6-C7 -123°; N4 on C3 equatorial; C8 on C9 equatorial; C6 on C14 equatorial | 0.00
- 2: C2-C3-N4-N5 5°; N4-N5-C6-C7 -124°; N4 on C3 equatorial; C8 on C9 equatorial; C6 on C14 equatorial | 1.12
- 3: C2-C3-N4-N5 124°; N4-N5-C6-C7 -6°; N4 on C3 equatorial; C8 on C9 equatorial; C6 on C14 equatorial | 2.97
- 4: C2-C3-N4-N5 120°; N4-N5-C6-C7 -125° | 5.29
- 5: C2-C3-N4-N5 116°; N4-N5-C6-C7 -125° | 5.29

C=CC1=CCC[C@@H]1O

- 1: C1-C2-C3-C4 178°; C6-C7-O8-H18 -158° | 0.00
- 2: C1-C2-C3-C4 175°; C6-C7-O8-H18 68° | 1.22
- 3: C1-C2-C3-C4 -32°; C6-C7-O8-H18 -69° | 2.36
- 4: C1-C2-C3-C4 -29°; C6-C7-O8-H18 75° | 3.25

CC(=O)Oc1ncc(C(C)=O)cn1

- 1: C1-C2-O4-C5 180°; C2-O4-C5-N6 -88°; C7-C8-C9-C10 3° | 0.00
- 2: C1-C2-O4-C5 -44°; C2-O4-C5-N6 158°; C7-C8-C9-C10 2° | 3.17
- 3: C1-C2-O4-C5 39°; C2-O4-C5-N6 29°; C7-C8-C9-C10 -179° | 3.18
- 4: C1-C2-O4-C5 44°; C2-O4-C5-N6 -157°; C7-C8-C9-C10 -179° | 3.35

CC/C=C/c1cccc(CF)c1

- 1: C1-C2-C3-C4 -119°; C3-C4-C5-C6 166°; C8-C9-C10-F11 49° | 0.00
- 2: C1-C2-C3-C4 -118°; C3-C4-C5-C6 -11°; C8-C9-C10-F11 -9° | 0.09
- 3: C1-C2-C3-C4 -118°; C3-C4-C5-C6 -9°; C8-C9-C10-F11 -177° | 0.10
- 4: C1-C2-C3-C4 -119°; C3-C4-C5-C6 17°; C8-C9-C10-F11 179° | 0.12
- 5: C1-C2-C3-C4 119°; C3-C4-C5-C6 167°; C8-C9-C10-F11 -8° | 0.17